**Tautomeric equilibria, computed (gas phase, 298.15 K, from a machine-learned potential, ±0.018 eV)**

| tautomer A | tautomer B | ΔH (A to B) (eV) | ΔG (A to B) (eV) |
| --- | --- | --- | --- |
| CS(=O)(=O)CC(O)=NO | CS(=O)(=O)CC(O)N=O | 0.937 | 0.937 |
| CS(=O)(=O)CC(=O)NO | CS(=O)(=O)CC(O)N=O | 1.115 | 1.094 |
| CS(=O)(=O)C=C(O)NO | CS(=O)(=O)CC(O)N=O | 0.516 | 0.490 |
| CS(=O)(=O)CC=NO | CS(=O)(=O)CCN=O | 0.674 | 0.651 |
| CSC(C)=NO | CSC(C)N=O | 0.776 | 0.777 |
| C=C(O)OC(CSC)N=O | CSCC(N=O)OC(C)=O | -1.188 | -1.198 |
| CSCC(=NO)OC(C)=O | CSCC(N=O)OC(C)=O | 0.725 | 0.699 |
| C=C(O)OC(CSC)=NO | CSCC(N=O)OC(C)=O | -0.372 | -0.415 |
| CSCC(=NO)c1ccccc1 | CSCC(N=O)c1ccccc1 | 0.810 | 0.776 |
| CSCC=NO | CSCCN=O | 0.731 | 0.723 |